## Computed reaction enthalpies from bond strengths (isolated molecules, 298.15 K, bond dissociation enthalpies in kcal/mol, from a machine-learned potential, ±0.5 kcal/mol)

[SiH3]c1ccno1 + ClCl → [SiH3]c1cc(Cl)no1 + Cl
Broken: C-H in [SiH3]c1ccno1 117.1, Cl-Cl in ClCl 57.8
Formed: C-Cl in [SiH3]c1cc(Cl)no1 97.8, H-Cl in Cl 103.0
ΔH = 174.9 - 200.8 = -25.9 kcal/mol